**Computed bond strengths (gas phase, 298.15 K, from a machine-learned potential, ±0.02 eV)**

**N#CCC(=O)OCCN**

bond: radicals formed; bond dissociation enthalpy (eV)
- C-C: [C]#N + [CH2]C(=O)OCCN; 4.935
- C-O: N#CC[C]=O + NCC[O]; 4.409
- N-H: N#CCC(=O)OCC[NH] + hydrogen atom ([H]); 4.405
- C-H: N#CCC(=O)O[CH]CN + hydrogen atom ([H]); 4.358
- C-O: N#CCC([O])=O + [CH2]CN; 4.059
- C-H: N#C[CH]C(=O)OCCN + hydrogen atom ([H]); 3.947
- C-H: N#CCC(=O)OC[CH]N + hydrogen atom ([H]); 3.896
- C-N: [CH2]COC(=O)CC#N + amino radical ([NH2]); 3.807
- C-C: [CH2]OC(=O)CC#N + [CH2]N; 3.670
- C-C: [CH2]C#N + NCCO[C]=O; 3.613

**N#CCC(=O)OCF**

- C-F: [CH2]OC(=O)CC#N + fluorine atom ([F]); 4.982
- C-C: [C]#N + [CH2]C(=O)OCF; 4.850
- C-H: N#CCC(=O)O[CH]F + hydrogen atom ([H]); 4.430
- C-O: N#CCC([O])=O + [CH2]F; 4.133
- C-O: N#CC[C]=O + [O]CF; 4.100
- C-H: N#C[CH]C(=O)OCF + hydrogen atom ([H]); 3.938
- C-C: [CH2]C#N + O=[C]OCF; 3.559

**N#CCC(=O)OCN**

- C-C: [C]#N + [CH2]C(=O)OCN; 4.920
- N-H: N#CCC(=O)OC[NH] + hydrogen atom ([H]); 4.514
- C-O: N#CC[C]=O + NC[O]; 4.365
- C-H: N#CCC(=O)O[CH]N + hydrogen atom ([H]); 4.214
- C-N: [CH2]OC(=O)CC#N + amino radical ([NH2]); 3.986
- C-H: N#C[CH]C(=O)OCN + hydrogen atom ([H]); 3.937
- C-O: N#CCC([O])=O + [CH2]N; 3.906
- C-C: [CH2]C#N + NCO[C]=O; 3.551

**N#CCC(=O)OCO**

- C-C: [C]#N + [CH2]C(=O)OCO; 4.872
- O-H: N#CCC(=O)OC[O] + hydrogen atom ([H]); 4.664
- C-O: [CH2]OC(=O)CC#N + hydroxyl radical ([OH]); 4.382
- C-O: N#CC[C]=O + [O]CO; 4.316
- C-H: N#CCC(=O)O[CH]O + hydrogen atom ([H]); 4.284
- C-O: N#CCC([O])=O + [CH2]O; 4.117
- C-H: N#C[CH]C(=O)OCO + hydrogen atom ([H]); 3.944
- C-C: [CH2]C#N + O=[C]OCO; 3.612

**N#CCC(=O)OCS**

- C-C: [C]#N + [CH2]C(=O)OCS; 4.872
- C-O: N#CC[C]=O + [O]CS; 4.330
- C-H: N#CCC(=O)O[CH]S + hydrogen atom ([H]); 4.215
- C-H: N#C[CH]C(=O)OCS + hydrogen atom ([H]); 3.950
- S-H: N#CCC(=O)OC[S] + hydrogen atom ([H]); 3.809
- C-O: N#CCC([O])=O + [CH2]S; 3.691
- C-C: [CH2]C#N + O=[C]OCS; 3.605
- C-S: [CH2]OC(=O)CC#N + sulfanyl radical ([SH]); 3.250

**N#CCOC(=O)CBr**

- C-C: [C]#N + [CH2]OC(=O)CBr; 4.939
- C-O: N#CC[O] + O=[C]CBr; 4.221
- C-H: N#CCOC(=O)[CH]Br + hydrogen atom ([H]); 4.026
- C-H: N#C[CH]OC(=O)CBr + hydrogen atom ([H]); 3.947
- C-C: N#CCO[C]=O + [CH2]Br; 3.929
- C-O: [CH2]C#N + [O]C(=O)CBr; 3.315
- C-Br: [CH2]C(=O)OCC#N + bromine atom ([Br]); 2.695

**N#CCOC(=O)CC#N**

- C-C: [C]#N + [CH2]OC(=O)CC#N; 4.934
- C-C: [CH2]C(=O)OCC#N + [C]#N; 4.837
- C-O: N#CC[O] + N#CC[C]=O; 4.328
- C-H: N#C[CH]OC(=O)CC#N + hydrogen atom ([H]); 3.992
- C-H: N#C[CH]C(=O)OCC#N + hydrogen atom ([H]); 3.945
- C-C: N#CCO[C]=O + [CH2]C#N; 3.625
- C-O: [CH2]C#N + N#CCC([O])=O; 3.362

**N#CCOC(=O)CCO**

- C-C: [C]#N + [CH2]OC(=O)CCO; 4.948
- O-H: N#CCOC(=O)CC[O] + hydrogen atom ([H]); 4.661
- C-O: N#CC[O] + O=[C]CCO; 4.383
- C-C: N#CCO[C]=O + [CH2]CO; 4.244
- C-H: N#CCOC(=O)[CH]CO + hydrogen atom ([H]); 4.175
- C-O: [CH2]CC(=O)OCC#N + hydroxyl radical ([OH]); 4.165
- C-H: N#CCOC(=O)C[CH]O + hydrogen atom ([H]); 4.146
- C-H: N#C[CH]OC(=O)CCO + hydrogen atom ([H]); 3.939
- C-C: [CH2]C(=O)OCC#N + [CH2]O; 3.685
- C-O: [CH2]C#N + [O]C(=O)CCO; 3.378